Distorted molecules, calculated positions (Å) and forces (kcal/mol/Å, ±0.2). Atoms in the order of the SMILES, hydrogens last

**C=C[C@H]1C[C@@H]1/C=C/CN**

Energy above the relaxed shape: 8.1 kcal/mol

atom x y z Fx Fy Fz
C1 -0.744 3.225 -2.140 -33.8 61.5 22.8
C2 -0.317 2.015 -2.141 78.5 -67.8 -101.9
C3 -0.443 0.943 -1.209 -14.9 -10.0 34.8
C4 -0.585 -0.499 -1.631 0.6 1.6 -3.1
C5 0.674 -0.058 -0.958 0.1 2.0 -1.7
C6 0.998 -0.446 0.433 -0.5 -0.1 0.6
C7 0.460 -1.465 1.107 1.1 1.2 -0.3
C8 0.780 -1.779 2.538 0.2 0.6 0.3
N9 -0.354 -1.667 3.458 -0.2 -0.4 -0.1
H10 -0.575 3.951 -2.921 1.8 -4.3 -0.6
H11 -1.321 3.541 -1.280 -2.9 8.0 0.1
H12 0.313 1.699 -3.105 -28.8 13.5 44.5
H13 -1.006 1.234 -0.331 -0.5 -6.1 5.0
H14 -1.279 -1.109 -1.075 -0.4 0.6 0.3
H15 -0.542 -0.708 -2.691 0.4 0.4 0.5
H16 1.532 0.077 -1.604 -0.1 0.1 -0.5
H17 1.736 0.174 0.935 0.0 0.1 0.0
H18 -0.269 -2.106 0.622 -0.6 -0.3 -0.3
H19 1.166 -2.795 2.621 0.2 -0.5 0.1
H20 1.568 -1.110 2.889 -0.3 -0.4 -0.3
H21 -0.777 -0.753 3.362 -0.2 0.3 0.0
H22 -1.070 -2.339 3.209 0.2 0.1 0.1

**COCO[SiH2]c1cccs1**

Energy above the relaxed shape: 76.6 kcal/mol

atom x y z Fx Fy Fz
C1 2.031 0.335 -0.635 1.3 -106.1 99.0
O2 1.674 -1.169 -0.564 -11.4 20.1 -48.3
C3 1.118 -1.563 -1.852 -85.3 -52.1 120.6
O4 -0.197 -1.007 -1.958 12.8 24.9 -28.5
Si5 -1.455 -0.991 -0.932 -9.9 4.8 27.7
C6 -1.363 0.341 0.496 -45.9 -38.7 -173.3
C7 -0.712 0.032 1.527 88.3 42.4 192.9
C8 -0.620 1.343 2.462 -72.4 -102.3 -195.0
C9 -1.408 2.265 1.922 18.9 9.0 -61.3
S10 -1.811 1.954 0.236 -19.1 7.8 28.4
H11 2.806 0.292 -1.288 42.6 23.3 -56.5
H12 1.149 0.877 -0.756 -21.2 26.7 -10.6
H13 2.501 0.366 0.392 -18.3 19.7 -24.4
H14 0.817 -2.684 -1.794 39.3 36.1 -3.3
H15 1.731 -1.269 -2.610 31.1 18.3 -53.7
H16 -1.411 -2.332 -0.223 -6.9 13.3 -6.8
H17 -2.739 -0.696 -1.700 20.0 -7.7 6.1
H18 -0.198 -0.862 1.892 -12.6 2.8 -16.3
H19 -0.438 1.524 3.357 61.4 11.9 184.3
H20 -1.380 3.247 2.230 -12.7 45.7 18.8

**CC(=O)C[C@H]1CCC=C[C@H]1C(N)=O**

Energy above the relaxed shape: 5.8 kcal/mol

atom x y z Fx Fy Fz
C1 -2.828 2.391 -0.780 118.3 -37.5 -66.9
C2 -2.323 1.031 -0.279 -19.3 16.1 5.3
O3 -2.838 0.528 0.697 2.8 -5.9 2.3
C4 -1.211 0.328 -1.032 -1.2 4.9 -2.6
C5 -0.414 -0.646 -0.177 -1.1 -0.1 1.5
C6 0.624 -1.395 -1.006 0.2 0.6 -0.3
C7 1.265 -2.517 -0.197 -0.7 -0.4 -0.4
C8 1.624 -2.074 1.190 -0.5 1.5 0.5
C9 1.177 -0.941 1.742 0.5 -1.1 0.0
C10 0.254 0.021 1.047 0.2 -0.1 -0.5
C11 0.928 1.334 0.663 -0.5 1.5 -0.1
N12 2.269 1.292 0.468 0.8 -1.3 0.4
O13 0.281 2.356 0.495 0.5 -0.9 0.0
H14 -2.893 2.316 -1.899 -7.3 4.8 21.4
H15 -3.670 2.690 -0.333 -71.1 24.3 38.2
H16 -1.951 3.075 -0.618 -21.5 -7.6 1.5
H17 -1.692 -0.226 -1.846 0.0 0.3 0.2
H18 -0.566 1.072 -1.502 0.0 0.0 -0.2
H19 -1.118 -1.373 0.238 0.1 0.2 -0.2
H20 0.157 -1.801 -1.905 0.0 -0.2 0.0
H21 1.393 -0.693 -1.338 0.0 0.0 -0.1
H22 2.153 -2.896 -0.704 0.2 0.0 -0.1
H23 0.575 -3.364 -0.126 0.3 0.2 0.1
H24 2.261 -2.726 1.774 0.2 -0.3 0.2
H25 1.476 -0.692 2.753 -0.1 0.1 -0.2
H26 -0.541 0.315 1.732 -0.2 0.1 0.2
H27 2.794 0.473 0.715 -0.6 0.7 -0.3
H28 2.745 2.152 0.267 -0.1 0.2 -0.1